## Acidities (calculated, gas phase, 298.15 K, ±0.02 eV)

### CC(=O)Nc1c[nH]c2cc(C(C)=O)ccc12

ion formed	atom	deprotonation enthalpy (eV)
CC(=O)Nc1c[n-]c2cc(C(C)=O)ccc12	N	14.450
CC(=O)[N-]c1c[nH]c2cc(C(C)=O)ccc12	N	14.913
[CH2-]C(=O)c1ccc2c(NC(C)=O)c[nH]c2c1	C	15.683
[CH2-]C(=O)Nc1c[nH]c2cc(C(C)=O)ccc12	C	15.896

### Nn1cccc1

ion formed	atom	deprotonation enthalpy (eV)
[NH-]n1cccc1	N	16.189